**Bonds broken and formed (computed, isolated molecules, 298.15 K, bond dissociation enthalpies in kcal/mol, from a machine-learned potential, ±0.6 kcal/mol)**

N#CCC(=O)CC(=O)c1ccco1 + OO (hydrogen peroxide) → O=C(O)CC(=O)c1ccco1 + N#CCO; broken C-C in N#CCC(=O)CC(=O)c1ccco1 76.4, O-O in OO (hydrogen peroxide) 50.1; formed C-O in O=C(O)CC(=O)c1ccco1 109.3, C-O in N#CCO 83.3; ΔH 126.5 - 192.6 = -66.1 kcal/mol

C#CCC(=N)OCC(C)C + S (hydrogen sulfide) → C#CCS + CC(C)COC=N; broken C-C in C#CCC(=N)OCC(C)C 83.1, S-H in S (hydrogen sulfide) 90.9; formed C-S in C#CCS 61.5, C-H in CC(C)COC=N 100.7; ΔH 174.0 - 162.2 = 11.8 kcal/mol

C#Cc1ccc2ccc(Br)nc2c1 + N (ammonia) → Nc1ccc2ccc(Br)nc2c1 + C#C (acetylene); broken C-C in C#Cc1ccc2ccc(Br)nc2c1 139.5, N-H in N (ammonia) 107.2; formed C-N in Nc1ccc2ccc(Br)nc2c1 105.6, C-H in C#C (acetylene) 133.2; ΔH 246.7 - 238.8 = 7.9 kcal/mol

ClCCCCc1ccccc1 + O (water) → OC(CCl)CCc1ccccc1 + [H][H] (hydrogen); broken C-H in ClCCCCc1ccccc1 98.5, O-H in O (water) 118.6; formed C-O in OC(CCl)CCc1ccccc1 96.6, H-H in [H][H] (hydrogen) 104.1; ΔH 217.1 - 200.7 = 16.4 kcal/mol